# Computed vibrations (isolated molecules, harmonic)

## COC/C=C/C=C/C#N, C7H9NO

Harmonic vibrations (cm^-1): 62, 73, 90, 125, 151, 220, 238, 293, 294, 336, 440, 498, 545, 683, 774, 859, 931, 966, 1009, 1021, 1040, 1075, 1175, 1180, 1188, 1221, 1257, 1269, 1319, 1329, 1346, 1424, 1482, 1502, 1504, 1521, 1652, 1706, 2270, 2962, 2984, 3000, 3058, 3148, 3156, 3167, 3190, 3194
Zero-point energy: 91.4 kcal/mol
Entropy at 298.15 K (vibrations below 60 cm^-1 counted as 60): 415.8 J/(mol K)
Rotational constants (GHz): 8.278, 0.472, 0.449

## COC/C=C/C=C\C#N, C7H9NO

Harmonic vibrations (cm^-1): 61, 65, 78, 152, 154, 217, 240, 290, 335, 347, 419, 546, 652, 697, 745, 828, 920, 952, 973, 1020, 1040, 1072, 1138, 1177, 1188, 1223, 1250, 1268, 1297, 1328, 1422, 1432, 1481, 1502, 1503, 1520, 1634, 1704, 2270, 2958, 2980, 2999, 3056, 3149, 3152, 3169, 3193, 3214
Zero-point energy: 91.5 kcal/mol
Entropy at 298.15 K (vibrations below 60 cm^-1 counted as 60): 416.0 J/(mol K)
Rotational constants (GHz): 2.982, 0.722, 0.585

## COC[C@]1(N)CC[C@](C)(S(N)(=O)=O)S[C@H]1OC, C9H20N2O4S2

Harmonic vibrations (cm^-1): 45, 58, 64, 72, 83, 106, 150, 159, 168, 178, 212, 223, 225, 237, 242, 255, 270, 288, 296, 306, 323, 349, 357, 366, 401, 412, 440, 464, 482, 500, 534, 565, 585, 636, 646, 730, 789, 825, 855, 904, 907, 926, 973, 995, 1009, 1014, 1057, 1077, 1085, 1097, 1110, 1144, 1164, 1168, 1182, 1185, 1188, 1200, 1208, 1228, 1236, 1260, 1267, 1302, 1326, 1341, 1381, 1384, 1405, 1412, 1417, 1425, 1480, 1482, 1484, 1492, 1495, 1500, 1500, 1509, 1509, 1517, 1524, 1584, 1674, 2989, 2996, 3016, 3033, 3036, 3050, 3051, 3056, 3080, 3083, 3100, 3124, 3134, 3139, 3146, 3147, 3486, 3544, 3562, 3661
Zero-point energy: 194.5 kcal/mol
Entropy at 298.15 K (vibrations below 60 cm^-1 counted as 60): 595.3 J/(mol K)
Rotational constants (GHz): 0.600, 0.292, 0.277

## COC[C@]1(N)CC[C@@](C)(S(N)(=O)=O)S[C@@H]1OC, C9H20N2O4S2

Harmonic vibrations (cm^-1): 42, 57, 66, 80, 102, 113, 128, 159, 186, 201, 209, 214, 220, 238, 262, 269, 274, 302, 312, 338, 348, 355, 375, 380, 395, 429, 435, 448, 491, 516, 545, 551, 591, 623, 634, 745, 765, 834, 874, 898, 913, 956, 960, 976, 990, 997, 1041, 1064, 1081, 1095, 1119, 1134, 1163, 1174, 1182, 1185, 1190, 1207, 1213, 1230, 1237, 1259, 1271, 1299, 1316, 1336, 1361, 1387, 1400, 1406, 1412, 1435, 1474, 1478, 1482, 1493, 1497, 1500, 1504, 1506, 1513, 1521, 1522, 1589, 1666, 2997, 3002, 3012, 3026, 3049, 3050, 3054, 3055, 3061, 3081, 3096, 3110, 3135, 3141, 3145, 3149, 3491, 3543, 3573, 3660
Zero-point energy: 194.7 kcal/mol
Entropy at 298.15 K (vibrations below 60 cm^-1 counted as 60): 589.0 J/(mol K)
Rotational constants (GHz): 0.840, 0.238, 0.219

## O=C(/C=C/OC(F)(F)F)OC[C@H]1CO1, C7H7F3O4

Harmonic vibrations (cm^-1): 20, 33, 59, 62, 78, 99, 143, 209, 232, 255, 280, 313, 398, 443, 448, 473, 554, 626, 630, 689, 743, 754, 803, 869, 872, 899, 946, 961, 970, 1010, 1050, 1106, 1158, 1164, 1172, 1191, 1215, 1227, 1251, 1284, 1320, 1326, 1352, 1358, 1392, 1467, 1478, 1536, 1724, 1776, 3082, 3114, 3149, 3169, 3210, 3218, 3233
Zero-point energy: 90.9 kcal/mol
Entropy at 298.15 K (vibrations below 60 cm^-1 counted as 60): 494.1 J/(mol K)
Rotational constants (GHz): 2.383, 0.201, 0.200

## O=C(/C=C\OC(F)(F)F)OC[C@H]1CO1, C7H7F3O4

Harmonic vibrations (cm^-1): 17, 26, 54, 67, 77, 103, 122, 192, 243, 261, 305, 378, 427, 442, 444, 484, 599, 610, 624, 694, 742, 779, 801, 823, 866, 891, 946, 957, 971, 1009, 1044, 1106, 1118, 1163, 1166, 1189, 1202, 1218, 1273, 1284, 1304, 1324, 1332, 1378, 1457, 1470, 1479, 1536, 1726, 1787, 3080, 3114, 3147, 3170, 3209, 3210, 3237
Zero-point energy: 91.0 kcal/mol
Entropy at 298.15 K (vibrations below 60 cm^-1 counted as 60): 491.9 J/(mol K)
Rotational constants (GHz): 2.029, 0.229, 0.223